Relaxed molecules: calculated positions (Å); atoms in the order of the SMILES, hydrogens last

CN(C)CC(=O)SCC#N

atom,x (Å),y (Å),z (Å)
C1,1.322,-2.254,-0.980
N2,0.745,-1.135,-0.254
C3,1.405,-0.952,1.029
C4,0.769,0.082,-1.028
C5,-0.326,1.034,-0.592
O6,-0.316,2.217,-0.808
S7,-1.679,0.192,0.215
C8,-2.704,1.666,0.468
C9,-2.287,2.428,1.640
N10,-1.958,3.016,2.579
H11,2.384,-2.096,-1.218
H12,0.775,-2.411,-1.907
H13,1.239,-3.154,-0.374
H14,0.952,-0.120,1.565
H15,1.281,-1.850,1.631
H16,2.479,-0.751,0.911
H17,0.561,-0.150,-2.075
H18,1.723,0.624,-0.989
H19,-3.725,1.319,0.601
H20,-2.643,2.298,-0.415

Bonds of each atom but hydrogen, with their lengths:
C1: N2 1.453, H11 1.100, H12 1.088, H13 1.088
N2: C1 1.453, C3 1.454, C4 1.442
C3: N2 1.454, H14 1.088, H15 1.088, H16 1.099
C4: N2 1.442, C5 1.515, H17 1.092, H18 1.098
C5: C4 1.515, O6 1.203, S7 1.786
O6: C5 1.203
S7: C5 1.786, C8 1.813
C8: S7 1.813, C9 1.459, H19 1.087, H20 1.088
C9: C8 1.459, N10 1.156
N10: C9 1.156

C#CC/C=C/CO[C@@H](C#C)C=C

atom,x (Å),y (Å),z (Å)
C1,-3.699,1.115,2.684
C2,-3.184,0.250,2.020
C3,-2.552,-0.791,1.216
C4,-1.080,-0.589,0.973
C5,-0.361,0.435,1.424
C6,1.110,0.601,1.183
O7,1.639,-0.333,0.260
C8,1.402,0.032,-1.093
C9,2.245,1.174,-1.485
C10,2.940,2.105,-1.809
C11,1.697,-1.172,-1.933
C12,0.793,-1.732,-2.732
H13,-4.160,1.871,3.268
H14,-3.071,-0.862,0.257
H15,-2.702,-1.756,1.706
H16,-0.593,-1.361,0.388
H17,-0.836,1.207,2.020
H18,1.659,0.446,2.113
H19,1.325,1.622,0.851
H20,0.352,0.314,-1.226
H21,3.554,2.921,-2.097
H22,2.701,-1.569,-1.848
H23,-0.208,-1.329,-2.813
H24,1.029,-2.600,-3.329

Bonds of each atom but hydrogen, with their lengths:
C1: C2 1.206, H13 1.061
C2: C1 1.206, C3 1.459
C3: C2 1.459, C4 1.506, H14 1.093, H15 1.093
C4: C3 1.506, C5 1.330, H16 1.084
C5: C4 1.330, C6 1.500, H17 1.085
C6: C5 1.500, O7 1.416, H18 1.091, H19 1.095
O7: C6 1.416, C8 1.421
C8: O7 1.421, C9 1.473, C11 1.497, H20 1.095
C9: C8 1.473, C10 1.206
C10: C9 1.206, H21 1.061
C11: C8 1.497, C12 1.330, H22 1.083
C12: C11 1.330, H23 1.082, H24 1.080

C8 [C@@H]: H20, C9, C11 clockwise seen from O7
C4=C5 E: C3 and C6 on opposite sides

COC(=O)/C(O)=C/C(C)=O

atom,x (Å),y (Å),z (Å)
C1,-2.313,-1.719,2.478
O2,-1.974,-1.107,1.227
C3,-0.715,-0.688,1.150
O4,0.103,-0.794,2.029
C5,-0.412,-0.057,-0.178
O6,-1.412,-0.018,-1.043
C7,0.831,0.427,-0.418
C8,1.139,1.040,-1.699
C9,2.529,1.559,-1.918
O10,0.284,1.135,-2.585
H11,-1.711,-2.609,2.635
H12,-3.363,-1.973,2.397
H13,-2.145,-1.023,3.294
H14,-1.041,0.425,-1.847
H15,1.576,0.344,0.357
H16,3.253,0.759,-1.760
H17,2.747,2.341,-1.190
H18,2.622,1.954,-2.924

Bonds of each atom but hydrogen, with their lengths:
C1: O2 1.433, H11 1.086, H12 1.083, H13 1.086
O2: C1 1.433, C3 1.329
C3: O2 1.329, O4 1.205, C5 1.501
O4: C3 1.205
C5: C3 1.501, O6 1.323, C7 1.355
O6: C5 1.323, H14 0.990
C7: C5 1.355, C8 1.453, H15 1.078
C8: C7 1.453, C9 1.500, O10 1.235
C9: C8 1.500, H16 1.090, H17 1.090, H18 1.085
O10: C8 1.235

C5=C7 Z: O6 and C8 on the same side